# Conformers (computed, gas phase, atoms numbered as in the SMILES, hydrogens last, ±0.4 kJ/mol)

## C=C[C@@]1(C#COC)C[C@]1(OCC)S[C@H]1CCOC1

conformer,shape,relative energy (kJ/mol)
1,C1-C2-C3-C4 0°; C8-C9-O10-C11 -77°; C9-O10-C11-C12 -179°; C8-C9-S13-C14 -143°; C9-S13-C14-C15 177°,0.0
2,C1-C2-C3-C4 -120°; C8-C9-O10-C11 -75°; C9-O10-C11-C12 178°; C8-C9-S13-C14 -164°; C9-S13-C14-C15 51°,9.0
3,C1-C2-C3-C4 1°; C8-C9-O10-C11 145°; C9-O10-C11-C12 113°; C8-C9-S13-C14 90°; C9-S13-C14-C15 -179°,10.1
4,C1-C2-C3-C4 -119°; C8-C9-O10-C11 -76°; C9-O10-C11-C12 176°; C8-C9-S13-C14 -165°; C9-S13-C14-C15 69°,12.5
5,C1-C2-C3-C4 -119°; C8-C9-O10-C11 -73°; C9-O10-C11-C12 179°; C8-C9-S13-C14 -158°; C9-S13-C14-C15 82°,15.5

## CC(=O)OCNCCN

conformer,shape,relative energy (kJ/mol)
1,C1-C2-O4-C5 178°; C2-O4-C5-N6 -71°; O4-C5-N6-C7 -57°; C5-N6-C7-C8 -167°; N6-C7-C8-N9 62°,0.0
2,C1-C2-O4-C5 179°; C2-O4-C5-N6 176°; O4-C5-N6-C7 -62°; C5-N6-C7-C8 -166°; N6-C7-C8-N9 65°,6.2
3,C1-C2-O4-C5 180°; C2-O4-C5-N6 178°; O4-C5-N6-C7 -61°; C5-N6-C7-C8 -166°; N6-C7-C8-N9 -55°,8.2
4,C1-C2-O4-C5 -180°; C2-O4-C5-N6 176°; O4-C5-N6-C7 -63°; C5-N6-C7-C8 -79°; N6-C7-C8-N9 -60°,9.8
5,C1-C2-O4-C5 179°; C2-O4-C5-N6 178°; O4-C5-N6-C7 -62°; C5-N6-C7-C8 -173°; N6-C7-C8-N9 -180°,11.2

## FC(F)BCc1ccco1

conformer,shape,relative energy (kJ/mol)
1,F1-C2-B4-C5 136°; C2-B4-C5-C6 -103°; B4-C5-C6-C7 63°,0.0
2,F1-C2-B4-C5 11°; C2-B4-C5-C6 -100°; B4-C5-C6-C7 66°,2.1
3,F1-C2-B4-C5 -2°; C2-B4-C5-C6 88°; B4-C5-C6-C7 61°,5.9
4,F1-C2-B4-C5 10°; C2-B4-C5-C6 180°; B4-C5-C6-C7 -119°,13.1

## CC(=O)CC(C)(C)C(C)C

conformer,shape,relative energy (kJ/mol)
1,C1-C2-C4-C5 168°; C2-C4-C5-C6 68°; C4-C5-C8-C9 -45°,0.0
2,C1-C2-C4-C5 103°; C2-C4-C5-C6 -177°; C4-C5-C8-C9 -179°,1.6
3,C1-C2-C4-C5 105°; C2-C4-C5-C6 -49°; C4-C5-C8-C9 71°,2.1
4,C1-C2-C4-C5 107°; C2-C4-C5-C6 -48°; C4-C5-C8-C9 -52°,2.3
5,C1-C2-C4-C5 107°; C2-C4-C5-C6 65°; C4-C5-C8-C9 -63°,2.4